Enthalpies of homolysis, computed (isolated molecules, 298.15 K, some bonds left out, machine-learned potential, ±0.5 kcal/mol)

**COCC=CC(=O)CN**

bond: radicals formed | enthalpy of homolysis (kcal/mol)
C-O: methoxy radical (C[O]) + [CH2]C=CC(=O)CN | 68.2
C-H: COCC=CC(=O)[CH]N + hydrogen atom ([H]) | 75.0
C-H: CO[CH]C=CC(=O)CN + hydrogen atom ([H]) | 76.6
C-C: COCC=C[C]=O + [CH2]N | 77.1
C-N: [CH2]C(=O)C=CCOC + amino radical ([NH2]) | 80.4
C-O: methyl radical ([CH3]) + NCC(=O)C=CC[O] | 84.3
C-C: [CH]=CCOC + NC[C]=O | 97.0
C-H: [CH2]OCC=CC(=O)CN + hydrogen atom ([H]) | 97.3
C-C: [CH2]OC + [CH]=CC(=O)CN | 97.9
N-H: COCC=CC(=O)C[NH] + hydrogen atom ([H]) | 100.1
C-H: COC[C]=CC(=O)CN + hydrogen atom ([H]) | 109.4
C-H: COCC=[C]C(=O)CN + hydrogen atom ([H]) | 111.8

**C=CCOCC=CC1CO1**

C-O: C=CC[O] + [CH2]C=CC1CO1 | 69.7
C-O: allyl radical ([CH2]C=C) + [O]CC=CC1CO1 | 70.4
C-H: C=CCO[CH]C=CC1CO1 + hydrogen atom ([H]) | 79.8
C-H: C=C[CH]OCC=CC1CO1 + hydrogen atom ([H]) | 80.6
C-H: C=CCOCC=C[C]1CO1 + hydrogen atom ([H]) | 93.5
C-C: vinyl radical ([CH]=C) + [CH2]OCC=CC1CO1 | 96.9
C-C: [CH2]OCC=C + [CH]=CC1CO1 | 98.3
C-H: C=CCOCC=CC1[CH]O1 + hydrogen atom ([H]) | 103.9
C-C: [CH]=CCOCC=C + [CH]1CO1 | 107.9
C-H: C=[C]COCC=CC1CO1 + hydrogen atom ([H]) | 109.2
C-H: C=CCOCC=[C]C1CO1 + hydrogen atom ([H]) | 109.5
C-H: C=CCOC[C]=CC1CO1 + hydrogen atom ([H]) | 110.0
C-H: [CH]=CCOCC=CC1CO1 + hydrogen atom ([H]) | 111.1

**NC(C=O)C(=O)OCc1ccccc1**

C-C: N[CH]C(=O)OCc1ccccc1 + formyl radical ([CH]=O) | 63.7
C-C: N[CH]C=O + O=[C]OCc1ccccc1 | 67.3
C-H: N[C](C=O)C(=O)OCc1ccccc1 + hydrogen atom ([H]) | 69.7
C-N: amino radical ([NH2]) + O=C[CH]C(=O)OCc1ccccc1 | 78.2
C-H: NC(C=O)C(=O)O[CH]c1ccccc1 + hydrogen atom ([H]) | 88.6
C-H: NC([C]=O)C(=O)OCc1ccccc1 + hydrogen atom ([H]) | 91.3
C-O: NC([C]=O)C=O + [O]Cc1ccccc1 | 100.9
C-C: [CH2]OC(=O)C(N)C=O + phenyl radical ([c]1ccccc1) | 102.9
N-H: [NH]C(C=O)C(=O)OCc1ccccc1 + hydrogen atom ([H]) | 104.5
C-H: NC(C=O)C(=O)OCc1c[c]ccc1 + hydrogen atom ([H]) | 112.9
C-H: NC(C=O)C(=O)OCc1cc[c]cc1 + hydrogen atom ([H]) | 112.9
C-H: NC(C=O)C(=O)OCc1[c]cccc1 + hydrogen atom ([H]) | 113.1

**O=CCC=Cc1cccc(F)c1**

C-C: formyl radical ([CH]=O) + [CH2]C=Cc1cccc(F)c1 | 63.8
C-H: O=C[CH]C=Cc1cccc(F)c1 + hydrogen atom ([H]) | 76.0
C-H: O=[C]CC=Cc1cccc(F)c1 + hydrogen atom ([H]) | 89.2
C-C: [CH2]C=O + [CH]=Cc1cccc(F)c1 | 93.7
C-H: O=CCC=[C]c1cccc(F)c1 + hydrogen atom ([H]) | 104.3
C-H: O=CC[C]=Cc1cccc(F)c1 + hydrogen atom ([H]) | 108.8
C-H: O=CCC=Cc1c[c]cc(F)c1 + hydrogen atom ([H]) | 113.0
C-H: O=CCC=Cc1[c]ccc(F)c1 + hydrogen atom ([H]) | 113.8
C-H: O=CCC=Cc1[c]c(F)ccc1 + hydrogen atom ([H]) | 114.9
C-H: O=CCC=Cc1cc[c]c(F)c1 + hydrogen atom ([H]) | 115.5
C-C: [CH]=CCC=O + Fc1c[c]ccc1 | 116.9
C-F: O=CCC=Cc1c[c]ccc1 + fluorine atom ([F]) | 126.5